Electron affinities of radicals (computed, gas phase, 298.15 K, from a machine-learned potential, ±0.5 kcal/mol)

radical: anion | electron affinity (kcal/mol)
- N#C[CH]C(=O)c1cccc(C(N)=O)c1: N#C[CH-]C(=O)c1cccc(C(N)=O)c1 | 77.7
- N#CCC(=O)c1cccc(C([NH])=O)c1: N#CCC(=O)c1cccc(C([NH-])=O)c1 | 83.2
- CC(C)(C)CC(F)C[O]: CC(C)(C)CC(F)C[O-] | 51.1
- CSC[N]C(=O)NCSC: CSC[N-]C(=O)NCSC | 66.3
- [C]#CCCC(C)O: [C-]#CCCC(C)O | 76.0
- C#CCCC(C)[O]: C#CCCC(C)[O-] | 50.1